Reaction thermochemistry, calculated (isolated molecules, 298.15 K, ±3 kJ/mol)

{"reaction": "CN(C)CC(=O)CN + hydrogen bromide, Br -> CN(C)CC(=O)CBr + ammonia, N", "type": "reverse of the exchange of bromine for amino", "heat_of_reaction_kj_per_mol": -11.2}
{"reaction": "CN(C)CC(O)CBr -> CN(C)CC(=O)CBr + hydrogen, [H][H]", "type": "reverse of the hydrogenation of the C=O bond", "heat_of_reaction_kj_per_mol": 80.6}
{"reaction": "CN(C)CC(O)(C#N)CBr -> CN(C)CC(=O)CBr + hydrogen cyanide, C#N", "type": "reverse of the addition of hydrogen cyanide to the carbonyl group", "heat_of_reaction_kj_per_mol": 57.2}
{"reaction": "CCN(C)C + O=CCBr -> CN(C)CC(=O)CBr + methane, C", "type": "reverse of the exchange of groups with methane", "heat_of_reaction_kj_per_mol": -40.2}
{"reaction": "Cc1coc([N+](=O)[O-])c1C#N + water, O -> Cc1cocc1C#N + nitric acid, O[N+](=O)[O-]", "type": "reverse of the nitration of the aromatic ring with nitric acid", "heat_of_reaction_kj_per_mol": 86.6}
{"reaction": "Cc1cocc1C(N)=O -> Cc1cocc1C#N + water, O", "type": "reverse of the addition of water to the C≡N bond", "heat_of_reaction_kj_per_mol": 72.4}
{"reaction": "Cc1c(C#N)coc1[N+](=O)[O-] + water, O -> Cc1cocc1C#N + nitric acid, O[N+](=O)[O-]", "type": "reverse of the nitration of the aromatic ring with nitric acid", "heat_of_reaction_kj_per_mol": 97.8}
{"reaction": "hydrogen cyanide, C#N + Cc1cocc1C -> Cc1cocc1C#N + methane, C", "type": "reverse of the exchange of groups with methane", "heat_of_reaction_kj_per_mol": -38.4}
{"reaction": "methanol, CO + COCCP(=O)(O)OC -> COCCP(=O)(OC)OC + water, O", "type": "reverse of the hydrolysis of the phosphate", "heat_of_reaction_kj_per_mol": -1.5}
{"reaction": "CCP(=O)(OC)OC + dimethyl ether, COC -> COCCP(=O)(OC)OC + methane, C", "type": "reverse of the exchange of groups with methane", "heat_of_reaction_kj_per_mol": -22.2}
{"reaction": "CCOC + COP(C)(=O)OC -> COCCP(=O)(OC)OC + methane, C", "type": "reverse of the exchange of groups with methane", "heat_of_reaction_kj_per_mol": -3.7}
{"reaction": "COCCP(=O)(OC)OCCl + hydrogen chloride, Cl -> COCCP(=O)(OC)OC + chlorine, ClCl", "type": "reverse of the chlorination of a saturated carbon", "heat_of_reaction_kj_per_mol": 122.6}
{"reaction": "C=CCc1noc(CC=C)c1Cl + hydrogen chloride, Cl -> C=CCc1cc(CC=C)on1 + chlorine, ClCl", "type": "reverse of the chlorination of the aromatic ring", "heat_of_reaction_kj_per_mol": 107.0}
{"reaction": "C=CCc1cc(CCCCl)no1 -> C=CCc1cc(CC=C)on1 + hydrogen chloride, Cl", "type": "reverse of the addition of hydrogen chloride to the C=C bond", "heat_of_reaction_kj_per_mol": 65.5}
{"reaction": "C=CCc1cc(CCC)no1 -> C=CCc1cc(CC=C)on1 + hydrogen, [H][H]", "type": "reverse of the hydrogenation of the C=C bond", "heat_of_reaction_kj_per_mol": 128.3}
{"reaction": "C=CCc1cc(CC(Br)CBr)on1 -> C=CCc1cc(CC=C)on1 + bromine, BrBr", "type": "reverse of the addition of bromine to the C=C bond", "heat_of_reaction_kj_per_mol": 122.6}
{"reaction": "NCCOC(N)COc1ccccc1 -> N=C(COc1ccccc1)OCCN + hydrogen, [H][H]", "type": "reverse of the hydrogenation of the C=N bond", "heat_of_reaction_kj_per_mol": 55.9}
{"reaction": "N=C(COc1ccc(Cl)cc1)OCCN + hydrogen chloride, Cl -> N=C(COc1ccccc1)OCCN + chlorine, ClCl", "type": "reverse of the chlorination of the aromatic ring", "heat_of_reaction_kj_per_mol": 120.8}
{"reaction": "N=C(COc1ccccc1[N+](=O)[O-])OCCN + water, O -> N=C(COc1ccccc1)OCCN + nitric acid, O[N+](=O)[O-]", "type": "reverse of the nitration of the aromatic ring with nitric acid", "heat_of_reaction_kj_per_mol": 104.3}
{"reaction": "ethylamine, CCN + COC(=N)COc1ccccc1 -> N=C(COc1ccccc1)OCCN + methane, C", "type": "reverse of the exchange of groups with methane", "heat_of_reaction_kj_per_mol": -23.7}
{"reaction": "O=CCC(C=CCCO)=NO + water, O -> O=CCC(=O)C=CCCO + hydroxylamine, NO", "type": "reverse of the oxime formation", "heat_of_reaction_kj_per_mol": 49.8}
{"reaction": "COC(O)CC(=O)C=CCCO -> O=CCC(=O)C=CCCO + methanol, CO", "type": "reverse of the addition of methanol to the carbonyl group", "heat_of_reaction_kj_per_mol": 59.5}
{"reaction": "O=CCC(O)(O)C=CCCO -> O=CCC(=O)C=CCCO + water, O", "type": "reverse of the hydration of the carbonyl group", "heat_of_reaction_kj_per_mol": 17.1}
{"reaction": "O=CCC=CC(=O)CC=O + hydrogen, [H][H] -> O=CCC(=O)C=CCCO", "type": "reverse of the loss of hydrogen from the alcohol", "heat_of_reaction_kj_per_mol": -76.7}